Electron affinities of radicals, calculated (isolated molecules, 298.15 K, ±2 kJ/mol)

| radical | anion | electron affinity (kJ/mol) |
| --- | --- | --- |
| [CH2]C(=O)NC1CC(=O)N(SC)C1 | [CH2-]C(=O)NC1CC(=O)N(SC)C1 | 188 |
| CC(C)c1cnc([NH])s1 | CC(C)c1cnc([NH-])s1 | 190 |
| C[N]c1onnc1OC | C[N-]c1onnc1OC | 197 |
| CN(C)c1cc(C[O])no1 | CN(C)c1cc(C[O-])no1 | 211 |
| CSN1CC(NC(C)=O)[CH]C1=O | CSN1CC(NC(C)=O)[CH-]C1=O | 226 |
| O=C1OC([N+](=O)[O-])C[C]1Cc1ccccc1 | O=C1OC([N+](=O)[O-])C[C-]1Cc1ccccc1 | 234 |
| CSN1CC([N]C(C)=O)CC1=O | CSN1CC([N-]C(C)=O)CC1=O | 312 |